## Computed conformers (isolated molecules, atoms numbered as in the SMILES, hydrogens last, machine-learned potential, ±0.4 kJ/mol)

### S[N@]1C[C@H]1[C@H]1CO1

conformer: shape, ΔE (kJ/mol)
1: H8-S1-N2-C3 36°; C3-C4-C5-C6 -175°, 0.0
2: H8-S1-N2-C3 -111°; C3-C4-C5-C6 -175°, 1.7
3: H8-S1-N2-C3 -179°; C3-C4-C5-C6 -174°, 2.2

### S[N@]1C[C@H]1[C@@H]1CO1

1: H8-S1-N2-C3 35°; C3-C4-C5-C6 -5°, 0.0
2: H8-S1-N2-C3 -179°; C3-C4-C5-C6 22°, 1.4
3: H8-S1-N2-C3 -116°; C3-C4-C5-C6 9°, 1.8

### S[N@]1C[C@@H]1[C@H]1CO1

1: H8-S1-N2-C3 174°; C3-C4-C5-C6 128°, 0.0
2: H8-S1-N2-C3 37°; C3-C4-C5-C6 -111°, 1.9
3: H8-S1-N2-C3 -138°; C3-C4-C5-C6 6°, 3.9
4: H8-S1-N2-C3 33°; C3-C4-C5-C6 17°, 4.9